Computed conformers (gas phase, atoms numbered as in the SMILES, hydrogens last, from a machine-learned potential, ±0.4 kJ/mol):

COC(=O)CO[SiH2]N(C)C

{"conformer": "1", "shape": "C1-O2-C3-O4 0°; O2-C3-C5-O6 173°; C3-C5-O6-Si7 87°; C5-O6-Si7-N8 -69°; O6-Si7-N8-C9 -71°", "relative_energy_kj_per_mol": 0.0}
{"conformer": "2", "shape": "C1-O2-C3-O4 1°; O2-C3-C5-O6 -172°; C3-C5-O6-Si7 -56°; C5-O6-Si7-N8 -26°; O6-Si7-N8-C9 -71°", "relative_energy_kj_per_mol": 1.2}
{"conformer": "3", "shape": "C1-O2-C3-O4 1°; O2-C3-C5-O6 -168°; C3-C5-O6-Si7 -63°; C5-O6-Si7-N8 110°; O6-Si7-N8-C9 75°", "relative_energy_kj_per_mol": 1.5}
{"conformer": "4", "shape": "C1-O2-C3-O4 1°; O2-C3-C5-O6 -170°; C3-C5-O6-Si7 -64°; C5-O6-Si7-N8 112°; O6-Si7-N8-C9 77°", "relative_energy_kj_per_mol": 1.6}
{"conformer": "5", "shape": "C1-O2-C3-O4 1°; O2-C3-C5-O6 -167°; C3-C5-O6-Si7 -55°; C5-O6-Si7-N8 -140°; O6-Si7-N8-C9 69°", "relative_energy_kj_per_mol": 2.8}

COC(=O)CO[SiH2]OC(C)=O

{"conformer": "1", "shape": "C1-O2-C3-O4 -2°; O2-C3-C5-O6 173°; C3-C5-O6-Si7 91°; C5-O6-Si7-O8 -71°; O6-Si7-O8-C9 67°", "relative_energy_kj_per_mol": 0.0}
{"conformer": "2", "shape": "C1-O2-C3-O4 -1°; O2-C3-C5-O6 170°; C3-C5-O6-Si7 67°; C5-O6-Si7-O8 111°; O6-Si7-O8-C9 -66°", "relative_energy_kj_per_mol": 1.5}
{"conformer": "3", "shape": "C1-O2-C3-O4 1°; O2-C3-C5-O6 -14°; C3-C5-O6-Si7 79°; C5-O6-Si7-O8 104°; O6-Si7-O8-C9 -66°", "relative_energy_kj_per_mol": 8.0}
{"conformer": "4", "shape": "C1-O2-C3-O4 1°; O2-C3-C5-O6 -167°; C3-C5-O6-Si7 -87°; C5-O6-Si7-O8 71°; O6-Si7-O8-C9 65°", "relative_energy_kj_per_mol": 10.9}

COC(=O)CO[SiH2][N+](=O)[O-]

{"conformer": "1", "shape": "C1-O2-C3-O4 -2°; O2-C3-C5-O6 177°; C3-C5-O6-Si7 25°; C5-O6-Si7-N8 46°; O6-Si7-N8-O9 3°", "relative_energy_kj_per_mol": 0.0}
{"conformer": "2", "shape": "C1-O2-C3-O4 0°; O2-C3-C5-O6 -179°; C3-C5-O6-Si7 -1°; C5-O6-Si7-N8 -179°; O6-Si7-N8-O9 179°", "relative_energy_kj_per_mol": 0.6}
{"conformer": "3", "shape": "C1-O2-C3-O4 0°; O2-C3-C5-O6 -174°; C3-C5-O6-Si7 -68°; C5-O6-Si7-N8 -70°; O6-Si7-N8-O9 -155°", "relative_energy_kj_per_mol": 11.7}
{"conformer": "4", "shape": "C1-O2-C3-O4 -1°; O2-C3-C5-O6 172°; C3-C5-O6-Si7 65°; C5-O6-Si7-N8 64°; O6-Si7-N8-O9 160°", "relative_energy_kj_per_mol": 11.7}
{"conformer": "5", "shape": "C1-O2-C3-O4 1°; O2-C3-C5-O6 -171°; C3-C5-O6-Si7 -70°; C5-O6-Si7-N8 -79°; O6-Si7-N8-O9 36°", "relative_energy_kj_per_mol": 11.8}

COC(=O)CO[SiH2]c1ccc(C(F)(F)F)cc1

{"conformer": "1", "shape": "C1-O2-C3-O4 -1°; O2-C3-C5-O6 170°; C3-C5-O6-Si7 51°; C5-O6-Si7-C8 32°; O6-Si7-C8-C9 -107°", "relative_energy_kj_per_mol": 0.0}
{"conformer": "2", "shape": "C1-O2-C3-O4 0°; O2-C3-C5-O6 -173°; C3-C5-O6-Si7 -68°; C5-O6-Si7-C8 129°; O6-Si7-C8-C9 122°", "relative_energy_kj_per_mol": 2.9}
{"conformer": "3", "shape": "C1-O2-C3-O4 1°; O2-C3-C5-O6 -173°; C3-C5-O6-Si7 -69°; C5-O6-Si7-C8 131°; O6-Si7-C8-C9 128°", "relative_energy_kj_per_mol": 3.1}
{"conformer": "4", "shape": "C1-O2-C3-O4 1°; O2-C3-C5-O6 -167°; C3-C5-O6-Si7 -44°; C5-O6-Si7-C8 102°; O6-Si7-C8-C9 75°", "relative_energy_kj_per_mol": 3.9}
{"conformer": "5", "shape": "C1-O2-C3-O4 -1°; O2-C3-C5-O6 178°; C3-C5-O6-Si7 95°; C5-O6-Si7-C8 -40°; O6-Si7-C8-C9 110°", "relative_energy_kj_per_mol": 6.7}